**Computed geometry (gas phase, Å, at the energy minimum)**

29
C10H11N7O
N -0.731 -2.115 1.433
H 0.022 -2.699 -0.872
H 2.395 -0.962 -0.704
H 1.230 1.532 0.173
N 1.025 -0.672 1.383
C 1.623 -1.434 -1.309
C 0.695 1.825 -0.719
H -2.639 -0.868 3.324
H 2.103 -2.126 -1.998
C 0.141 3.081 -0.871
N 0.430 -0.727 -3.312
C -1.752 -1.422 3.625
C -0.563 3.411 -2.045
N -0.753 2.592 -3.073
H -0.684 -1.407 5.250
C 0.884 -0.409 -2.111
H -0.640 0.343 -4.694
N 0.772 -2.206 -0.415
C 0.515 0.930 -1.779
H 0.239 3.827 -0.096
H -0.991 4.400 -2.147
C -0.741 -1.378 2.527
H -2.047 -2.456 3.797
C -0.206 1.387 -2.897
H 0.524 0.157 3.218
O -1.266 -0.793 4.799
N 0.285 -0.524 2.522
C 0.366 -1.645 0.769
N -0.233 0.356 -3.778
SMILES: OCc1nc(NCc2n[nH]c3ncccc23)n[nH]1